Calculated positions (Å), a molecule relaxed and distorted. Atoms in the order of the SMILES, hydrogens last

COC[C@H](Nc1ccc(C)cc1)C(=O)O

5.153 eV higher:
atom	x (Å)	y (Å)	z (Å)
C1	-1.743	-1.031	-4.075
O2	-1.824	-0.077	-2.851
C3	-1.480	-0.728	-1.752
C4	-1.750	0.383	-0.564
N5	-1.385	-0.122	0.681
C6	-0.035	0.032	1.148
C7	0.438	-0.143	2.593
C8	1.682	-0.065	2.957
C9	2.751	0.248	2.163
C10	4.214	0.406	2.596
C11	2.391	0.482	0.857
C12	1.055	0.417	0.290
C13	-3.223	0.891	-0.407
O14	-3.795	0.942	0.752
O15	-3.683	1.105	-1.631
H16	-2.444	-1.823	-3.899
H17	-1.829	-0.359	-5.010
H18	-0.585	-1.417	-3.907
H19	-2.284	-1.548	-1.512
H20	-0.458	-0.968	-1.532
H21	-1.079	1.355	-0.777
H22	-1.884	-0.003	1.536
H23	-0.452	-0.393	3.174
H24	1.979	-0.202	4.050
H25	4.572	1.352	2.208
H26	4.289	0.431	3.576
H27	4.835	-0.590	2.245
H28	3.273	0.627	0.132
H29	0.977	0.298	-0.759
H30	-3.230	0.898	-2.261

Relaxed:
atom	x (Å)	y (Å)	z (Å)
C1	-1.633	-0.944	-3.958
O2	-1.693	-0.035	-2.874
C3	-1.504	-0.680	-1.624
C4	-1.660	0.365	-0.522
N5	-1.238	-0.172	0.742
C6	0.085	-0.014	1.160
C7	0.394	-0.202	2.512
C8	1.700	-0.083	2.961
C9	2.747	0.221	2.092
C10	4.165	0.333	2.581
C11	2.431	0.408	0.750
C12	1.126	0.293	0.282
C13	-3.108	0.833	-0.398
O14	-3.674	0.927	0.657
O15	-3.705	1.153	-1.549
H16	-2.416	-1.700	-3.875
H17	-1.773	-0.371	-4.869
H18	-0.660	-1.440	-3.983
H19	-2.239	-1.481	-1.489
H20	-0.505	-1.119	-1.571
H21	-1.074	1.248	-0.813
H22	-1.926	0.015	1.458
H23	-0.400	-0.440	3.208
H24	1.907	-0.227	4.014
H25	4.637	1.245	2.216
H26	4.201	0.347	3.668
H27	4.768	-0.509	2.238
H28	3.218	0.653	0.047
H29	0.935	0.451	-0.770
H30	-3.108	0.927	-2.286